Electron affinities of radicals, computed (isolated molecules, 298.15 K, ±2 kJ/mol)

radical: anion; electron affinity (kJ/mol)
[CH2]C(=O)OC1CN(O)CCO1: [CH2-]C(=O)OC1CN(O)CCO1; 182.1
CC(=O)OC1CN([O])CCO1: CC(=O)OC1CN([O-])CCO1; 90.1
[C]#Cc1cccc(OCO)c1: [C-]#Cc1cccc(OCO)c1; 318.0
O=C(OC1=CN=N[N]1)C1CCC(OC(F)(F)F)CCO1: O=C(Oc1cnn[n-]1)C1CCC(OC(F)(F)F)CCO1; 345.3
O=C(Oc1cnn[nH]1)[C]1CCC(OC(F)(F)F)CCO1: O=C(Oc1cnn[nH]1)[C-]1CCC(OC(F)(F)F)CCO1; 246.7